Relaxed molecules: computed positions (pm); atoms in no particular order

Positions:
O1 215.9 -45.4 138.8
C2 -57.8 42.8 -68.9
H3 62.0 -141.3 -35.1
N4 -63.9 28.0 -210.1
O5 40.5 74.9 210.5
H6 -53.0 145.8 -36.0
C7 89.5 -0.9 130.5
H8 -77.8 -69.3 -234.0
H9 254.3 -4.1 217.3
N10 -129.2 -50.6 17.2
H11 -143.2 79.2 -246.8
H12 -155.4 -4.0 103.8
C13 18.1 -55.0 12.7

Bonds of each atom but hydrogen, with their lengths:
O1: C7 134.3, H9 96.7
C2: N4 142.1, H6 108.2, N10 145.7, C13 148.3
N4: C2 142.1, H8 101.2, H11 101.3
O5: C7 120.6
C7: O1 134.3, O5 120.6, C13 148.0
N10: C2 145.7, H12 101.8, C13 147.4
C13: C2 148.3, H3 108.0, C7 148.0, N10 147.4

Double bond: O5=C7

SMILES: N[C@H]1N[C@@H]1C(=O)O

Atoms in the order of the SMILES: N4, C2, N10, C13, C7, O5, O1

---

Positions:
H1 89.8 169.5 -136.0
H2 -2.9 64.1 -245.7
H3 343.4 -175.6 -148.9
C4 -101.3 164.0 42.3
O5 135.8 -32.7 -139.7
H6 -228.4 231.2 203.9
C7 -228.8 -81.7 72.8
C8 228.9 -27.9 -45.1
C9 -66.4 57.5 -40.0
H10 -49.7 258.6 32.2
C11 -200.3 149.8 138.9
C12 -130.6 -65.2 -24.0
H13 -102.5 -149.0 -86.4
C14 310.2 -154.3 -47.6
H15 394.1 -146.2 20.3
F16 -356.6 11.6 245.9
S17 257.4 94.0 58.6
C18 38.8 73.8 -145.7
H19 -279.2 -176.0 87.3
Cl20 210.1 -292.3 5.1
C21 -261.8 26.8 152.1

Bonds of each atom but hydrogen, with their lengths:
C4: C9 139.0, H10 108.2, C11 139.0
O5: C8 132.8, C18 144.2
C7: C12 138.9, H19 107.9, C21 138.4
C8: O5 132.8, C14 150.3, S17 162.6
C9: C4 139.0, C12 139.4, C18 150.0
C11: C4 139.0, H6 107.9, C21 138.2
C12: C7 138.9, C9 139.4, H13 108.2
C14: H3 108.7, C8 150.3, H15 108.2, Cl20 178.4
F16: C21 134.2
S17: C8 162.6
C18: H1 108.9, H2 108.8, O5 144.2, C9 150.0
Cl20: C14 178.4
C21: C7 138.4, C11 138.2, F16 134.2

Double bond: C8=S17
Aromatic bonds: C4:C9, C4:C11, C7:C12, C7:C21, C9:C12, C11:C21

SMILES: Fc1ccc(COC(=S)CCl)cc1

Atoms in the order of the SMILES: F16, C21, C11, C4, C9, C18, O5, C8, S17, C14, Cl20, C12, C7

---

Positions:
C1 -51.9 55.4 -68.8
H2 -55.0 21.6 -171.8
C3 -153.8 218.5 93.2
C4 -245.0 318.9 121.2
H5 -393.3 343.8 -183.0
C6 126.9 -106.3 -32.7
H7 344.9 -512.7 15.8
C8 37.4 -2.8 13.5
H9 121.7 -135.9 -136.9
H10 -229.8 164.6 -232.1
H11 283.7 -427.8 160.2
H12 -250.1 363.3 219.5
H13 174.3 -459.1 21.1
C14 -330.8 363.1 21.0
C15 -234.0 207.7 -132.9
C16 -326.1 308.2 -106.4
C17 276.0 -436.8 52.2
H18 45.2 27.0 117.4
C19 217.4 -166.9 45.3
O20 302.3 -294.8 -163.2
H21 232.7 -143.4 149.9
O22 458.7 -255.3 26.4
S23 327.3 -285.1 -22.3
C24 -146.6 161.1 -34.4
Cl25 -444.6 488.4 56.0
H26 -87.4 185.3 171.7

Bonds of each atom but hydrogen, with their lengths:
C1: H2 108.4, C8 134.7, C24 146.0
C3: C4 138.5, C24 140.1, H26 108.0
C4: C3 138.5, H12 108.0, C14 139.1
C6: C8 144.4, H9 108.4, C19 134.0
C8: C1 134.7, C6 144.4, H18 108.4
C14: C4 139.1, C16 138.8, Cl25 172.8
C15: H10 108.2, C16 138.9, C24 139.7
C16: H5 107.9, C14 138.8, C15 138.9
C17: H7 108.8, H11 108.6, H13 108.7, S23 176.6
C19: C6 134.0, H21 108.3, S23 175.0
O20: S23 143.4
O22: S23 143.3
S23: C17 176.6, C19 175.0, O20 143.4, O22 143.3
C24: C1 146.0, C3 140.1, C15 139.7
Cl25: C14 172.8

Double bonds: C1=C8, C6=C19, O20=S23, O22=S23
Aromatic bonds: C3:C4, C3:C24, C4:C14, C14:C16, C15:C16, C15:C24

SMILES: CS(=O)(=O)/C=C/C=C/c1ccc(Cl)cc1

Atoms in the order of the SMILES: C17, S23, O22, O20, C19, C6, C8, C1, C24, C15, C16, C14, Cl25, C4, C3

---

Positions:
N1 -160.9 -17.0 12.8
C2 -27.0 -76.1 30.7
H3 182.0 -8.9 42.0
C4 -105.3 -28.6 146.1
H5 24.8 3.1 -226.5
C6 91.7 0.8 -17.3
O7 66.2 133.1 -63.4
H8 201.9 47.5 -203.0
H9 -155.3 -97.4 212.5
H10 -21.9 -182.9 13.1
Cl11 -52.9 114.7 232.5
C12 104.0 33.5 -159.3
H13 -147.2 78.3 -20.1

Bonds of each atom but hydrogen, with their lengths:
N1: C2 147.5, C4 144.9, H13 101.7
C2: N1 147.5, C4 147.3, C6 149.4, H10 108.4
C4: N1 144.9, C2 147.3, H9 107.9, Cl11 175.3
C6: C2 149.4, H3 108.5, O7 142.4, C12 146.2
O7: C6 142.4, C12 143.3
Cl11: C4 175.3
C12: H5 108.2, C6 146.2, O7 143.3, H8 108.1

SMILES: Cl[C@H]1N[C@H]1[C@H]1CO1

Atoms in the order of the SMILES: Cl11, C4, N1, C2, C6, C12, O7

---

Positions:
H1 236.2 137.8 527.6
F2 -159.0 -448.8 -323.4
N3 41.3 108.6 286.7
C4 -72.3 47.7 234.0
H5 115.0 132.7 222.8
C6 -82.9 19.3 104.2
C7 -13.2 53.1 -118.0
C8 -185.8 -215.7 -324.1
C9 -29.8 -323.2 -173.0
H10 247.7 226.3 374.4
H11 -259.6 -225.0 -402.3
H12 77.7 -192.0 -41.9
O13 22.0 47.6 20.3
C14 107.3 104.3 -190.5
H15 -95.9 123.6 -131.2
C16 183.4 203.9 459.2
H17 -149.9 24.3 304.9
O18 -33.4 111.9 500.3
H19 194.0 246.4 -319.3
H20 197.1 44.5 -180.2
H21 -169.8 -28.8 61.8
C22 5.0 -198.9 -121.6
C23 -124.6 -329.0 -273.6
H24 14.9 -414.4 -136.2
C25 -150.0 -92.2 -271.3
H26 16.3 273.5 -276.5
C27 53.7 138.0 419.6
C28 106.0 213.8 -266.0
C29 -54.8 -82.7 -170.2
H30 160.4 295.7 512.7
H31 -196.8 -2.4 -309.4

Bonds of each atom but hydrogen, with their lengths:
F2: C23 134.2
N3: C4 139.3, H5 100.5, C27 136.7
C4: N3 139.3, C6 133.3, H17 107.7
C6: C4 133.3, O13 137.3, H21 108.0
C7: O13 142.8, C14 149.7, H15 109.5, C29 151.3
C8: H11 107.9, C23 138.3, C25 139.0
C9: C22 138.9, C23 138.4, H24 108.0
O13: C6 137.3, C7 142.8
C14: C7 149.7, H20 108.4, C28 133.0
C16: H1 108.8, H10 108.8, C27 150.8, H30 108.7
O18: C27 121.6
C22: C9 138.9, H12 108.1, C29 139.4
C23: F2 134.2, C8 138.3, C9 138.4
C25: C8 139.0, C29 139.2, H31 108.2
C27: N3 136.7, C16 150.8, O18 121.6
C28: C14 133.0, H19 107.9, H26 108.3
C29: C7 151.3, C22 139.4, C25 139.2

Double bonds: C4=C6, C14=C28, O18=C27
Aromatic bonds: C8:C23, C8:C25, C9:C22, C9:C23, C22:C29, C25:C29

SMILES: C=C[C@H](O/C=C\NC(C)=O)c1ccc(F)cc1

Atoms in the order of the SMILES: C28, C14, C7, O13, C6, C4, N3, C27, C16, O18, C29, C25, C8, C23, F2, C9, C22

---

Positions:
C1 -153.0 218.0 -149.8
H2 293.2 -472.7 148.9
C3 255.8 -425.1 58.8
H4 274.8 -20.9 119.7
H5 297.2 -25.8 -53.8
C6 -328.3 248.7 64.5
H7 -397.3 261.4 146.7
H8 304.0 -472.3 -26.6
Cl9 -504.6 392.2 -80.5
C10 -210.3 177.8 81.0
C11 226.4 -48.8 26.0
C12 295.1 -279.6 61.7
O13 407.5 -242.4 90.8
C14 -121.4 161.5 -25.7
H15 -84.6 205.9 -232.6
C16 103.3 27.2 7.5
C17 -357.6 303.8 -59.6
H18 -186.2 134.4 177.0
H19 -295.5 333.0 -262.5
H20 105.7 -222.5 3.9
C21 0.3 88.5 -8.1
N22 197.7 -191.1 28.4
C23 -270.8 289.2 -167.0
H24 148.3 -440.1 51.5

Bonds of each atom but hydrogen, with their lengths:
C1: C14 140.0, H15 108.1, C23 138.7
C3: H2 108.5, H8 108.8, C12 150.7, H24 108.8
C6: H7 108.1, C10 138.6, C17 138.9
Cl9: C17 172.8
C10: C6 138.6, C14 139.8, H18 108.1
C11: H4 109.1, H5 109.1, C16 145.8, N22 145.2
C12: C3 150.7, O13 121.9, N22 135.7
O13: C12 121.9
C14: C1 140.0, C10 139.8, C21 143.0
C16: C11 145.8, C21 120.9
C17: C6 138.9, Cl9 172.8, C23 138.9
C21: C14 143.0, C16 120.9
N22: C11 145.2, C12 135.7, H20 100.3
C23: C1 138.7, C17 138.9, H19 107.9

Double bond: C12=O13
Triple bond: C16#C21
Aromatic bonds: C1:C14, C1:C23, C6:C10, C6:C17, C10:C14, C17:C23

SMILES: CC(=O)NCC#Cc1ccc(Cl)cc1

Atoms in the order of the SMILES: C3, C12, O13, N22, C11, C16, C21, C14, C10, C6, C17, Cl9, C23, C1

---

Positions:
N1 46.6 36.0 -8.3
H2 128.5 -232.9 136.8
C3 228.5 -122.3 -153.1
C4 56.0 -256.4 58.9
H5 -64.7 -80.6 -282.6
S6 -192.9 -0.9 95.2
C7 -56.2 89.7 61.1
H8 -52.0 -254.1 -253.2
H9 234.8 -45.3 -230.2
H10 -42.3 -263.9 104.8
N11 -40.4 219.3 99.9
H12 251.2 -217.8 -200.6
B13 -130.9 306.0 174.4
C14 -69.6 -157.4 -205.5
H15 82.2 -353.7 16.8
H16 124.9 97.8 -24.2
Si17 59.2 -128.1 -75.1
O18 -251.8 269.1 220.1
H19 -169.8 -157.4 -163.2
H20 -143.0 485.7 243.7
H21 306.4 -103.4 -79.2
H22 46.5 262.6 73.0
O23 -81.2 431.6 194.5
H24 -270.0 176.3 196.1

Bonds of each atom but hydrogen, with their lengths:
N1: C7 135.2, H16 101.0, Si17 177.6
C3: H9 109.1, H12 109.0, Si17 186.5, H21 109.0
C4: H2 109.0, H10 108.7, H15 109.2, Si17 185.5
S6: C7 167.5
C7: N1 135.2, S6 167.5, N11 136.2
N11: C7 136.2, B13 145.8, H22 100.7
B13: N11 145.8, O18 134.4, O23 136.6
C14: H5 108.9, H8 109.3, Si17 185.6, H19 108.8
Si17: N1 177.6, C3 186.5, C4 185.5, C14 185.6
O18: B13 134.4, H24 97.6
O23: B13 136.6, H20 95.7

Double bond: S6=C7

SMILES: C[Si](C)(C)NC(=S)NB(O)O

Atoms in the order of the SMILES: C4, Si17, C14, C3, N1, C7, S6, N11, B13, O18, O23

---

Positions:
H1 160.2 -131.7 -30.0
O2 129.7 245.7 -249.2
C3 93.9 -227.3 152.1
O4 -105.5 125.0 -94.0
S5 -75.7 -19.5 -146.9
H6 -1.9 -312.8 323.6
B7 92.9 284.5 -125.4
C8 76.8 -154.5 34.8
C9 -50.9 -112.3 -0.1
H10 60.4 130.1 33.6
H11 102.7 155.2 -269.7
C12 -143.1 -213.6 196.3
O13 -195.5 -61.1 -209.9
H14 -259.9 -108.5 48.6
C15 1.2 199.3 -26.9
O16 48.2 -18.0 -219.0
C17 -15.6 -256.3 232.6
H18 -51.9 264.4 42.1
H19 192.5 -261.2 180.2
C20 -161.6 -141.3 79.3
H21 -228.0 -237.2 258.8
H22 195.3 447.9 -135.9
O23 136.1 403.2 -75.0

Bonds of each atom but hydrogen, with their lengths:
O2: B7 134.9, H11 96.6
C3: C8 139.1, C17 139.0, H19 108.0
O4: S5 156.7, C15 146.3
S5: O4 156.7, C9 175.4, O13 141.6, O16 143.4
B7: O2 134.9, C15 159.3, O23 136.0
C8: H1 108.0, C3 139.1, C9 138.9
C9: S5 175.4, C8 138.9, C20 139.3
C12: C17 139.3, C20 138.8, H21 108.0
O13: S5 141.6
C15: O4 146.3, B7 159.3, H10 109.3, H18 108.7
O16: S5 143.4
C17: C3 139.0, H6 108.0, C12 139.3
C20: C9 139.3, C12 138.8, H14 108.1
O23: B7 136.0, H22 96.0

Double bonds: S5=O13, S5=O16
Aromatic bonds: C3:C8, C3:C17, C8:C9, C9:C20, C12:C17, C12:C20

SMILES: O=S(=O)(OCB(O)O)c1ccccc1

Atoms in the order of the SMILES: O13, S5, O16, O4, C15, B7, O2, O23, C9, C20, C12, C17, C3, C8